Calculated binding of pairs of molecules (gas phase, best geometry found, against the relaxed molecules far apart, ±0.4 kJ/mol)

pair                                binding energy (kJ/mol)  closest contact
C=C(C)CSC with toluene (Cc1ccccc1)  21.1                     H···H 2.49 Å